Geometry (computed, isolated molecules, Å, at the energy minimum)

23
C7H12F2OS
O -0.8885 -2.6380 -0.0331
H -0.5517 -1.1376 -3.2379
F -0.6127 3.2455 0.5525
H 1.3447 0.4007 2.5346
C 0.3151 2.3675 1.0220
C -1.1171 -1.6632 -2.4701
H -1.0813 1.1228 -0.8426
C 1.4521 -0.5423 0.5528
C -0.7446 0.3811 -0.1218
F 1.3172 2.3365 0.0933
C 0.4600 -0.4315 -0.6258
H 0.7332 2.7822 1.9391
H 0.1189 -0.8290 2.2207
H 1.7933 -1.5663 0.7051
H 0.9323 0.0136 -1.5014
C -0.3028 1.0054 1.2065
S -0.0214 -2.1113 -1.1198
H -1.5130 -2.5933 -2.8695
C 0.6876 -0.0160 1.7709
H -1.5684 -0.3042 0.0874
H -1.1498 1.1545 1.8769
H -1.9287 -1.0489 -2.0866
H 2.3254 0.0717 0.3467
SMILES: C[S@](=O)[C@@H]1CC[C@@H](C(F)F)C1

36
C16H14N4O2
C -3.0240 1.1878 -2.7886
N 2.5165 -2.3816 5.3438
N -1.3369 2.0590 -4.0753
H -0.9795 -0.5187 1.0803
H -4.6113 0.4167 -1.5628
C 3.8537 -0.4724 1.2866
H 3.3745 -2.0301 5.7350
C -0.7606 0.9631 -1.9076
C 2.7084 -0.7935 1.9665
H -2.5708 2.7369 -5.6560
H 5.2631 -1.6701 3.8835
C 1.3103 -0.7041 1.6950
O 4.9272 -0.8056 2.0366
C -1.6455 1.3772 -2.8934
C -2.6837 0.1454 -0.6597
H -0.4398 1.8389 -4.4776
C 0.8382 -0.1224 0.3975
H 4.0402 -0.0330 0.3269
C -2.4906 1.8953 -4.9726
C -3.5459 0.5742 -1.6652
C 3.1309 -1.3586 3.2184
C 0.8313 -1.6481 3.7617
H -4.4912 1.1910 -4.4108
C 2.1390 -1.7909 4.1488
C -3.6788 1.7898 -4.0044
H 0.3041 1.1068 -1.9896
C 4.4983 -1.3436 3.2045
N -0.5095 -0.1222 0.2782
H -4.0697 2.7834 -3.7723
H -3.0750 -0.3491 0.2195
H 1.7862 -2.4390 6.0341
H 0.0330 -1.9615 4.4216
N 0.4286 -1.1230 2.5611
C -1.3040 0.3390 -0.7810
H -2.4074 0.9715 -5.5550
O 1.6406 0.2915 -0.4277
SMILES: Nc1cnc(C(=O)Nc2ccc3c(c2)NCC3)c2cocc12

42
C15H18N8S
H 3.4356 1.0565 3.9055
C -0.0961 2.7111 1.3299
C 1.5588 -0.0544 4.0380
C -0.4058 -1.7696 -3.4116
H -3.3633 -0.4852 -1.6718
N 0.5875 -1.6782 4.8714
C -2.0040 -2.1335 -1.4320
C 1.4716 1.9610 -1.7843
H -0.6132 -0.7541 -3.7472
N -0.3420 0.7656 2.7148
H 0.4305 -2.5047 5.4229
N 1.7681 -1.0853 4.8786
H -0.0582 -0.3381 0.0309
H -2.6677 -0.6363 -0.0729
C -1.4352 0.4106 -1.4641
H -1.5375 -3.5327 -2.9662
H -2.5113 -2.1899 -3.5338
S 1.6924 0.7857 -3.0540
C 1.0331 -0.5149 -1.8230
C 0.4683 1.7202 2.3148
H 1.9018 -0.6989 -1.1910
H -2.8106 -2.7955 -1.1115
H -1.3789 0.6111 -2.5337
H -0.0538 -2.3105 -4.2904
H 2.4061 2.6813 2.2974
C -2.4336 -0.7013 -1.1386
C 0.2250 -0.1083 3.5779
N 0.5764 2.5944 0.0541
H -1.1607 2.5214 1.2105
C 1.8368 1.8607 2.7126
H -1.1373 -2.3886 -0.8204
N 0.6641 -1.7492 -2.4150
H 1.4832 -2.2430 -2.7293
C 2.4078 0.9757 3.5851
C 0.6525 1.5357 -0.7742
N 1.8904 3.2245 -1.5411
N -0.3825 -1.1750 4.1335
H 0.0614 3.7371 1.6565
C -1.6718 -2.4522 -2.8840
C -0.0101 0.2090 -0.9139
N 1.3465 3.6076 -0.4091
H -1.8243 1.3304 -1.0211
SMILES: c1cc2n[nH]nc2nc1Cn1nnc2c1[C@H]1CCCCCN[C@H]1S2

42
C15H18N8S
H 4.2653 -0.0332 -0.6680
N -2.5885 -0.5298 -0.8842
N -0.7933 1.7315 4.9541
H -2.4095 -1.9060 0.6809
H -3.6843 1.5954 0.4195
H 2.1200 -1.9641 1.1048
C -3.0740 1.3933 1.2894
C -1.3844 -0.2071 -1.3963
C -2.7742 2.3811 2.1862
H 1.0611 -0.9383 -2.6467
C 3.2577 0.1461 -2.5471
H -0.0577 -1.4085 0.7702
H 0.1734 0.7678 -0.3371
N -1.8195 -0.3329 2.4696
C 0.5293 -1.3454 -0.1488
H 3.0596 -0.4785 -3.4280
C 2.0129 -1.3132 0.2366
H 2.5173 -2.3472 -1.6153
S -0.2891 0.8311 -3.5429
N -0.7683 0.5084 4.4619
C -2.5805 0.0612 1.4735
C 0.8224 0.0541 -2.2583
C -1.5286 0.6448 3.3580
C 0.0294 -0.1374 -0.9382
H 1.9468 1.7427 -2.4129
C -2.9342 -0.9835 0.4451
H 0.3182 -2.2537 -0.7228
C -1.6767 0.2651 -2.6462
N -3.0086 0.2259 -2.8645
H 3.7014 -2.4940 -0.3535
C 3.0282 -1.7810 -0.8308
C -1.9637 1.9850 3.2694
N 2.0390 0.7950 -2.0838
H -0.3007 1.9474 5.8044
C 3.9087 -0.6970 -1.4594
H 4.7908 -1.1721 -1.8962
N -3.5679 -0.2593 -1.7792
H 3.9583 0.9209 -2.8587
H -4.0066 -1.1701 0.4245
H -3.1307 3.3943 2.0759
N -1.4722 2.6699 4.3192
H 2.2736 -0.3086 0.5758
SMILES: c1cc2n[nH]nc2nc1Cn1nnc2c1[C@H]1CCCCCN[C@@H]1S2